**Computed isomers (isolated molecules, 298.15 K)**

C8H10O3S (±0.9 kJ/mol):

isomer: relative enthalpy (kJ/mol)
C#C/C=C\[C@H](OC=C)S(C)(=O)=O: 0.0
C#C/C=C/[C@H](OC=C)S(C)(=O)=O: 0.2

C4H10N2O3S (±1.9 kJ/mol):

CCS(=O)(=O)NCC(N)=O: 0.0
CCNS(=O)(=O)CC(N)=O: 2.9
CNC(=O)NCS(C)(=O)=O: 7.9
CNS(=O)(=O)CNC(C)=O: 20.6
CS(=O)(=O)CC(=O)NCN: 23.8
CS(=O)(=O)CNC(=O)CN: 29.6
C[S@](=O)N[C@H](CN)C(=O)O: 60.5
CC(=O)CNS(=O)(=O)CN: 66.4
NCCS(=O)(=O)NCC=O: 109.2
CN(C)N(C(=O)O)[S@](C)=O: 163.3
NS(=O)(=O)[C@@H]1C[C@@H](NO)C1: 261.4
CS(=O)(=O)[C@H](CCN)N=O: 312.7

C11H11FO2 (±1 kJ/mol):

C#CC[C@H](O)[C@H](O)c1ccc(F)cc1: 0.0
C#CC[C@H](O)[C@@H](O)c1ccc(F)cc1: 0.8

C13H15NOS2 (±3 kJ/mol):

C[C@H]1Sc2cc3c(cc2[C@@H]1CC(N)=O)CCS3: 0.0
O=C(c1cccnc1)[C@H]1CC[C@H]2SCC[C@@H]2S1: 116.7
C(=N\[C@H]1CCCCS1)/c1ccc2c(c1)SCO2: 180.7

C12H13NO5 (±1.2 kJ/mol):

COc1ccc(/C=N/OC(=O)COC(C)=O)cc1: 0.0
COc1ccc(/C=N\OC(=O)COC(C)=O)cc1: 6.5

C6H10O5S (±0.9 kJ/mol):

COC(=O)/C=C/[C@H](O)S(C)(=O)=O: 0.0
COC(=O)/C=C\[C@H](O)S(C)(=O)=O: 3.6

C10H9NO5 (±3 kJ/mol):

CC(=O)Nc1cccc(C(=O)O)c1C(=O)O: 0.0
O=C(O)CNC(=O)c1cccc(C(=O)O)c1: 2.1
O=C(CCO)C(=O)c1ccc([N+](=O)[O-])cc1: 467.1
CC(=O)O[C@H]1O[C@@H]1c1ccc([N+](=O)[O-])cc1: 489.6

C5H7FO3 (±0.8 kJ/mol):

O=C(O)/C=C/[C@H](O)CF: 0.0
O=C(O)/C=C\[C@H](O)CF: 4.3